# Calculated proton affinities (gas phase, 298.15 K, machine-learned potential, ±1.9 kJ/mol)

## CC(=C=O)C(F)(F)F

| ion formed | atom | proton affinity (kJ/mol) |
| --- | --- | --- |
| CC(=C=[OH+])C(F)(F)F | O | 632 |

## N#CCNC(N)=S

| ion formed | atom | proton affinity (kJ/mol) |
| --- | --- | --- |
| N#CCNC(N)=[SH+] | S | 876 |

## COC(=O)C(C)C#N

| ion formed | atom | proton affinity (kJ/mol) |
| --- | --- | --- |
| COC(=O)C(C)C#[NH+] | N | 796 |
| COC(=[OH+])C(C)C#N | O | 793 |
| C[OH+]C(=O)C(C)C#N | O | 714 |

## C#CCNC(=O)OC

| ion formed | atom | proton affinity (kJ/mol) |
| --- | --- | --- |
| C#CCNC(=[OH+])OC | O | 869 |
| C#CCNC(=O)[OH+]C | O | 746 |

## CC(=O)CC=NCBr

| ion formed | atom | proton affinity (kJ/mol) |
| --- | --- | --- |
| CC(=O)CC=[NH+]CBr | N | 930 |

## O=C(S)C1CC1

| ion formed | atom | proton affinity (kJ/mol) |
| --- | --- | --- |
| [OH+]=C(S)C1CC1 | O | 824 |